Heats of reaction (computed, isolated molecules, 298.15 K, from a machine-learned potential, ±0.6 kcal/mol):

reaction: type | ΔH (kcal/mol)
COc1cnc(O)cn1 + ClCl ⇌ COc1ncc(O)nc1Cl + Cl: chlorination of the aromatic ring | -28.7
COc1cnc(O)cn1 + ClCl ⇌ Oc1cnc(OCCl)cn1 + Cl: chlorination of a saturated carbon | -29.3